Computed reaction enthalpies from bond strengths (isolated molecules, 298.15 K, bond dissociation enthalpies in kJ/mol, from a machine-learned potential, ±2 kJ/mol):

C#CCC(=O)C[N+](=O)[O-] + bromine (BrBr) -> O=[N+]([O-])CBr + C#CCC(=O)Br: ΔH -21.8 kJ/mol
  broken: C-C in C#CCC(=O)C[N+](=O)[O-] 339.0, Br-Br in bromine (BrBr) 192.5
  formed: C-Br in O=[N+]([O-])CBr 265.3, C-Br in C#CCC(=O)Br 288.0

CS(=O)(=O)OCCCc1ccccc1 + ammonia (N) -> NCCc1ccccc1 + methyl methanesulfonate (COS(C)(=O)=O): ΔH 54.1 kJ/mol
  broken: C-C in CS(=O)(=O)OCCCc1ccccc1 387.5, N-H in ammonia (N) 448.6
  formed: C-N in NCCc1ccccc1 363.1, C-H in methyl methanesulfonate (COS(C)(=O)=O) 418.9

CC(C)(C)OC(=O)CC(=O)O + hydrogen sulfide (S) -> O=C(O)CC(=O)S + tert-butanol (CC(C)(C)O): ΔH 48.1 kJ/mol
  broken: C-O in CC(C)(C)OC(=O)CC(=O)O 422.1, S-H in hydrogen sulfide (S) 380.5
  formed: C-S in O=C(O)CC(=O)S 308.8, O-H in tert-butanol (CC(C)(C)O) 445.7

C#Cc1c[nH]c2cc(OC(C)=O)ccc12 + methane (C) -> propyne (C#CC) + CC(=O)Oc1ccc2cc[nH]c2c1: ΔH 28.7 kJ/mol
  broken: C-C in C#Cc1c[nH]c2cc(OC(C)=O)ccc12 620.6, C-H in methane (C) 438.0
  formed: C-C in propyne (C#CC) 528.0, C-H in CC(=O)Oc1ccc2cc[nH]c2c1 501.9